**Bond strengths of CSCC(=O)Nc1cccc(N)c1 (calculated, gas phase, 298.15 K, ±2 kJ/mol)**

bond: radicals formed | bond dissociation enthalpy (kJ/mol)
C-S: methyl radical, [CH3] + Nc1cccc(NC(=O)C[S])c1 | 312.8
C-S: C[S] + [CH2]C(=O)Nc1cccc(N)c1 | 296.7
C-C: [CH2]SC + Nc1cccc(N[C]=O)c1 | 340.7
C-N: CSC[C]=O + [NH]c1cccc(N)c1 | 360.3
C-N: CSCC([NH])=O + Nc1c[c]ccc1 | 470.9
C-N: CSCC(=O)Nc1c[c]ccc1 + amino radical, [NH2] | 438.1
C-H: [CH2]SCC(=O)Nc1cccc(N)c1 + hydrogen atom, [H] | 397.6
C-H: CS[CH]C(=O)Nc1cccc(N)c1 + hydrogen atom, [H] | 374.6
N-H: CSCC(=O)[N]c1cccc(N)c1 + hydrogen atom, [H] | 409.7
C-H: CSCC(=O)Nc1[c]ccc(N)c1 + hydrogen atom, [H] | 478.3
C-H: CSCC(=O)Nc1c[c]cc(N)c1 + hydrogen atom, [H] | 471.4
C-H: CSCC(=O)Nc1cc[c]c(N)c1 + hydrogen atom, [H] | 476.8
N-H: CSCC(=O)Nc1cccc([NH])c1 + hydrogen atom, [H] | 383.2
C-H: CSCC(=O)Nc1[c]c(N)ccc1 + hydrogen atom, [H] | 476.4